## Computed reaction enthalpies from bond strengths (gas phase, 298.15 K, bond dissociation enthalpies in kJ/mol, ±2 kJ/mol)

O=C(CBr)c1nn[nH]n1 + [H][H] → CBr + O=Cc1nn[nH]n1
Broken: C-C in O=C(CBr)c1nn[nH]n1 352, H-H in [H][H] 435
Formed: C-H in CBr 421, C-H in O=Cc1nn[nH]n1 387
ΔH = 787 - 808 = -21 kJ/mol